Enthalpies of isomers (calculated, gas phase, 298.15 K)

C14H16O2S (±1.1 kJ/mol):

isomer: relative enthalpy (kJ/mol)
- C=C[C@@H](S/C=C/c1ccc(OC)cc1)C(C)=O: 0.0
- C=C[C@@H](S/C=C\c1ccc(OC)cc1)C(C)=O: 4.0

C7H9ClO3 (±0.9 kJ/mol):

- CC(=O)C/C(O)=C/C(=O)CCl: 0.0
- CC(=O)C/C(O)=C\C(=O)CCl: 21.2

C12H10F4 (±3 kJ/mol):

- FC/C=C/C=C/c1ccc(C(F)(F)F)cc1: 0.0
- F/C(=C\c1ccc(C(F)(F)F)cc1)C1CC1: 30.7
- Fc1ccc([C@@H]2C[C@H]2/C=C/C(F)(F)F)cc1: 37.4
- FCC1=C[C@@H](c2ccc(C(F)(F)F)cc2)C1: 54.7
- FCCC=C=Cc1ccc(C(F)(F)F)cc1: 58.8
- FCC=C=CCc1ccc(C(F)(F)F)cc1: 74.6

C9H17N3O (±1 kJ/mol):

- O/N=C/CN[C@@]12CCNC[C@@H]1CC2: 0.0
- O/N=C\CN[C@@]12CCNC[C@@H]1CC2: 11.4
- O/N=C/CN[C@@]12CCNC[C@H]1CC2: 45.4
- O/N=C\CN[C@@]12CCNC[C@H]1CC2: 49.3

C9H14O2 (±0.9 kJ/mol):

- C=C(C)[C@@H]1COC(=O)[C@H]1CC: 0.0
- C=C(C)[C@@H]1COC(=O)[C@@H]1CC: 0.8

C17H17NO4 (±1.3 kJ/mol):

- O=C[C@@H]1COC[C@H]1[C@@H](O)C(=O)Nc1cccc2ccccc12: 0.0
- O=C[C@@H]1COC[C@H]1[C@H](O)C(=O)Nc1cccc2ccccc12: 3.9
- O=C[C@@H]1COC[C@@H]1[C@H](O)C(=O)Nc1cccc2ccccc12: 9.0
- O=C[C@@H]1COC[C@@H]1[C@@H](O)C(=O)Nc1cccc2ccccc12: 10.5

C6H12BNO4 (±0.9 kJ/mol):

- COC(=O)/C=C/N(C)CB(O)O: 0.0
- COC(=O)/C=C\N(C)CB(O)O: 3.6

C14H19NO (±3 kJ/mol):

- C=C(C)CC(=O)N(C)CCc1ccccc1: 0.0
- COC[C@@H]1CCC=C[C@H]1c1ccc(N)cc1: 43.5
- C=C(C)C/N=C(\Cc1ccc(C)cc1)OC: 69.2
- CN(C)[C@@H]1C=CCC[C@H]1Oc1ccccc1: 96.1
- C=C[C@@H](CC)OC/C=C/c1ccc(N)cc1: 107.0
- C/N=C(\Cc1ccc(OC)cc1)C1CCC1: 150.2